Computed conformers (gas phase, atoms numbered as in the SMILES, hydrogens last, machine-learned potential, ±0.004 eV)

**CC(C)(C)N1c2nocc2[C@H]2SCC[C@]21S**

conformer: shape | ΔE (eV)
- 1: C1-C2-N5-C6 178°; C14-C15-S16-H32 -174° | 0.000
- 2: C1-C2-N5-C6 -62°; C14-C15-S16-H32 -169° | 0.032
- 3: C1-C2-N5-C6 178°; C14-C15-S16-H32 -52° | 0.050
- 4: C1-C2-N5-C6 -58°; C14-C15-S16-H32 46° | 0.141
- 5: C1-C2-N5-C6 -64°; C14-C15-S16-H32 -58° | 0.166

**CC(C)(C)NC(=O)[C@H]1CC[C@H]1NC(=O)C1C[C@H]2CCCC[C@@H]2C1**

- 1: C1-C2-N5-C6 -179°; C2-N5-C6-O7 -5°; N5-C6-C8-C9 168°; C10-C11-N12-C13 174°; C11-N12-C13-O14 -1°; C16 on C17 equatorial; C23 on C22 equatorial; hydrogen bond N5-H···O14 2.28 Å | 0.000
- 2: C1-C2-N5-C6 179°; C2-N5-C6-O7 1°; N5-C6-C8-C9 125°; C10-C11-N12-C13 -151°; C11-N12-C13-O14 9°; C16 on C17 equatorial; C23 on C22 equatorial; hydrogen bond N12-H···O7 2.29 Å | 0.006
- 3: C1-C2-N5-C6 -62°; C2-N5-C6-O7 2°; N5-C6-C8-C9 115°; C10-C11-N12-C13 -140°; C11-N12-C13-O14 8°; C16 on C17 equatorial; C23 on C22 equatorial; hydrogen bond N12-H···O7 2.16 Å | 0.031
- 4: C1-C2-N5-C6 62°; C2-N5-C6-O7 -2°; N5-C6-C8-C9 139°; C10-C11-N12-C13 -80°; C11-N12-C13-O14 -5°; C16 on C17 equatorial; C23 on C22 equatorial; hydrogen bond N12-H···O7 2.02 Å | 0.090